Reaction energies (computed, isolated molecules, 298.15 K, ±0.4 to 1 kcal/mol)

reaction	reaction enthalpy (kcal/mol)	Gibbs energy of reaction (kcal/mol)
CC(=O)ONC(N)=S + ClCl (chlorine) -> NC(=S)NOC(=O)CCl + Cl (hydrogen chloride)	-22.3	-21.1
CC(=O)ONC(N)=S + C (methane) -> CC (ethane) + NC(=S)NOC=O	10.9	10.8
NC(=O)C(O)C(=O)OCO + O (water) -> NC(=O)C(O)C(=O)O + OCO	-1.2	-1.9
NC(=O)C(O)C(=O)OCO + C (methane) -> CC(O)C(N)=O + O=COCO	6.9	3.9
NC(=O)C(O)C(=O)OCO + ClCl (chlorine) -> NC(=O)C(O)(Cl)C(=O)OCO + Cl (hydrogen chloride)	-25.5	-25.1
NC(=O)C(O)C(=O)OCO -> NC(=O)C(=O)C(=O)OCO + [H][H] (hydrogen)	27.1	17.3
NC(=O)C(O)C(=O)OCO -> NC(=O)C(O)C(=O)OC=O + [H][H] (hydrogen)	16.1	7.4
NC(=O)C(O)C(=O)OCO + C (methane) -> CC(N)=O (acetamide) + O=C(CO)OCO	4.5	0.3
NC(=O)C(O)C(=O)OCO + ClCl (chlorine) -> NC(=O)C(O)C(=O)OC(O)Cl + Cl (hydrogen chloride)	-28.5	-27.8
NC(=O)C(O)C(=O)OCO + O (water) -> N (ammonia) + O=C(O)C(O)C(=O)OCO	5.5	5.5
CC=C=C[N+](=O)[O-] + [H][H] (hydrogen) -> CCC=C[N+](=O)[O-]	-42.3	-32.9
CC=C=C[N+](=O)[O-] + Cl (hydrogen chloride) -> CC=C(Cl)C[N+](=O)[O-]	-27.5	-16.8
CC=C=C[N+](=O)[O-] + BrBr (bromine) -> CC(Br)C(Br)=C[N+](=O)[O-]	-34.2	-22.0
CC=C=C[N+](=O)[O-] + 3 [H][H] (hydrogen) -> CC=C=CN + 2 O (water)	-107.7	-104.3
CC=C=C[N+](=O)[O-] + Br (hydrogen bromide) -> CC=CC(Br)[N+](=O)[O-]	-25.5	-14.6
CC=C=C[N+](=O)[O-] + BrBr (bromine) -> CC=C(Br)C(Br)[N+](=O)[O-]	-33.6	-22.0
CC=C=C[N+](=O)[O-] + ClCl (chlorine) -> O=[N+]([O-])C=C=CCCl + Cl (hydrogen chloride)	-25.3	-24.9
CC=C=C[N+](=O)[O-] + Br (hydrogen bromide) -> CC=C(Br)C[N+](=O)[O-]	-28.6	-17.8
C#CCCC(O)C1CO1 -> C#CCCC(=O)C1CO1 + [H][H] (hydrogen)	17.2	7.7
C#CCCC(O)C1CO1 -> C#CCCC=C1CO1 + O (water)	19.5	7.6
C#CCCC(O)C1CO1 + C (methane) -> C#CCC (ethylacetylene) + CC(O)C1CO1	3.1	1.0
C#CCCC(O)C1CO1 + [H][H] (hydrogen) -> C=CCCC(O)C1CO1	-39.4	-30.8
C#CCCC(O)C1CO1 -> C#CCC=CC1CO1 + O (water)	12.4	0.8
C#CCCC(O)C1CO1 + C (methane) -> C#CCCC + OCC1CO1 (hydroxymethyloxirane)	7.4	5.2
C#CCCC(O)C1CO1 + ClCl (chlorine) -> C#CCCC(O)(Cl)C1CO1 + Cl (hydrogen chloride)	-34.1	-33.2
C#CCCC(O)C1CO1 + ClCl (chlorine) -> C#CCC(Cl)C(O)C1CO1 + Cl (hydrogen chloride)	-29.0	-28.2
FC=CCF + Br (hydrogen bromide) -> FCCC(F)Br	-18.4	-7.7
FC=CCF + Cl (hydrogen chloride) -> FCC(Cl)CF	-14.5	-3.7
FC=CCF + O (water) -> OC(F)CCF	-21.5	-9.7
FC=CCF + O (water) -> OC(CF)CF	-11.4	0.0
FC=CCF + Br (hydrogen bromide) -> FCC(Br)CF	-16.6	-5.7
FC=CCF + C=CC=C (1,3-butadiene) -> FCC1CC=CCC1F	-44.2	-29.3
FC=CCF + C (methane) -> CC=CF + CF (fluoromethane)	3.5	2.2
FC=CCF + [H][H] (hydrogen) -> FCCCF	-31.0	-21.9
CN(C)CC(=O)CF + CN (methylamine) -> CN=C(CF)CN(C)C + O (water)	-2.1	-0.8
CN(C)CC(=O)CF + ClCl (chlorine) -> CN(C)C(Cl)C(=O)CF + Cl (hydrogen chloride)	-32.6	-31.8
CN(C)CC(=O)CF + [H][H] (hydrogen) -> CN(C)CC(O)CF	-20.3	-10.9
CN(C)CC(=O)CF + NO (hydroxylamine) -> CN(C)CC(CF)=NO + O (water)	-12.8	-10.3
CN(C)CC(=O)CF + C#N (hydrogen cyanide) -> CN(C)CC(O)(C#N)CF	-15.4	-3.3
CN(C)CC(=O)CF + C (methane) -> CCF + CN(C)CC=O	4.7	2.7
CN(C)CC(=O)CF + O (water) -> CN(C)CC(O)(O)CF	-11.1	1.3
CN(C)CC(=O)CF + C (methane) -> CC(=O)CN(C)C + CF (fluoromethane)	1.1	-0.2
OCC1CCCCC1O + ClCl (chlorine) -> OCC1C(O)CCCC1Cl + Cl (hydrogen chloride)	-30.9	-30.3
OCC1CCCCC1O + ClCl (chlorine) -> OCC1CCCC(Cl)C1O + Cl (hydrogen chloride)	-33.3	-32.5
OCC1CCCCC1O -> OCC1C=CCCC1 + O (water)	12.1	0.2
OCC1CCCCC1O -> C=C1CCCCC1O + O (water)	9.2	-2.3
OCC1CCCCC1O + C (methane) -> CC1CCCCC1O + CO (methanol)	7.2	4.8
OCC1CCCCC1O -> O=CC1CCCCC1O + [H][H] (hydrogen)	16.7	8.0
OCC1CCCCC1O -> O=C1CCCCC1CO + [H][H] (hydrogen)	14.2	5.3
N#CCC(=O)CCC(=O)c1ccc(Cl)cc1 + O[N+](=O)[O-] (nitric acid) -> N#CCC(=O)CCC(=O)c1ccc(Cl)cc1[N+](=O)[O-] + O (water)	-23.3	-21.7
N#CCC(=O)CCC(=O)c1ccc(Cl)cc1 + ClCl (chlorine) -> N#CCC(=O)CCC(=O)c1ccc(Cl)c(Cl)c1 + Cl (hydrogen chloride)	-26.6	-25.9
N#CCC(=O)CCC(=O)c1ccc(Cl)cc1 + CO (methanol) -> COC(O)(CC#N)CCC(=O)c1ccc(Cl)cc1	-10.2	3.8
N#CCC(=O)CCC(=O)c1ccc(Cl)cc1 + O (water) -> N#CCC(O)(O)CCC(=O)c1ccc(Cl)cc1	-7.4	4.9
N#CCC(=O)CCC(=O)c1ccc(Cl)cc1 + CN (methylamine) -> CN=C(CCC(=O)CC#N)c1ccc(Cl)cc1 + O (water)	0.0	1.2
N#CCC(=O)CCC(=O)c1ccc(Cl)cc1 + C#N (hydrogen cyanide) -> N#CCC(O)(C#N)CCC(=O)c1ccc(Cl)cc1	-9.2	2.8
N#CCC(=O)CCC(=O)c1ccc(Cl)cc1 + CO (methanol) -> COC(O)(CCC(=O)CC#N)c1ccc(Cl)cc1	-7.1	6.4
N#CCC(=O)CCC(=O)c1ccc(Cl)cc1 + O[N+](=O)[O-] (nitric acid) -> N#CCC(=O)CCC(=O)c1ccc(Cl)c([N+](=O)[O-])c1 + O (water)	-21.7	-20.2